## Geometry, calculated (gas phase, Å, at the energy minimum)

24
C8H10O6
C -0.086 2.476 2.781
C 0.607 -1.814 -0.376
O 0.017 1.388 3.261
C -0.729 -3.504 -3.338
O -0.299 2.351 -0.692
H -0.121 -2.250 0.308
C 0.222 0.463 0.614
C 0.607 -2.547 -1.691
C 0.272 -0.350 -0.571
O -0.142 2.737 1.428
H -0.212 1.608 -1.364
H -0.358 -2.822 -4.098
C -0.066 1.788 0.463
H -1.782 -3.711 -3.488
H 0.402 0.039 1.582
H -0.150 3.581 4.584
H 0.642 4.419 3.223
H 1.596 -1.892 0.072
H -0.148 -4.422 -3.364
H -1.107 4.276 3.248
O -0.637 -2.894 -2.046
O 1.588 -2.784 -2.343
C -0.182 3.773 3.518
O 0.067 0.091 -1.711
SMILES: COC(=O)CC(=O)/C=C(\O)OC(C)=O

28
C12H11FO4
H 0.702 4.005 0.374
O -1.331 2.068 1.999
C -1.422 -3.331 -0.543
H -1.227 -1.414 0.367
H -2.154 -3.702 0.158
H 1.263 2.786 4.500
C 0.679 2.068 -0.496
H 1.969 0.900 -1.849
H -0.511 2.910 4.322
C 0.053 -1.595 -1.357
C -0.978 -4.146 -1.571
C -0.900 -2.051 -0.442
C 0.062 0.771 -0.524
O 1.705 2.341 -1.133
O 1.709 -0.051 -1.987
O 0.638 2.968 2.593
F -1.480 -5.384 -1.673
H 0.309 1.396 3.908
C 0.613 -0.237 -1.267
H -0.846 0.613 0.031
C -0.329 2.675 1.715
H 1.225 -2.097 -3.078
H -0.907 3.446 -0.161
C -0.033 -3.730 -2.491
C 0.401 2.479 3.920
H 0.283 -4.402 -3.275
C 0.485 -2.448 -2.375
C 0.022 3.161 0.333
SMILES: COC(=O)CC(=O)/C=C(\O)c1ccc(F)cc1

28
C12H12O4
C 0.052 0.724 1.879
H -0.542 -0.957 0.685
C -0.207 1.713 0.814
C -0.114 -0.572 -2.743
H -1.413 -1.615 -5.487
C 1.038 0.365 -2.471
C -0.205 -0.630 1.660
H 0.700 2.203 3.298
O -0.318 -0.710 -4.060
C -1.372 -1.619 -4.404
O 1.962 0.050 -0.310
O -0.763 -1.140 -1.902
H 1.034 0.571 5.122
C 0.681 0.235 4.158
H 0.576 -1.828 4.733
C 0.427 -1.113 3.936
H 1.955 -0.116 -2.808
O -0.982 2.769 1.175
H -2.314 -1.282 -3.981
C 1.144 0.647 -0.982
H -1.147 -2.614 -4.030
H -0.221 -2.589 2.517
C 0.486 1.155 3.134
C -0.018 -1.542 2.689
H -0.194 2.377 -1.157
H 0.892 1.275 -3.051
C 0.206 1.648 -0.464
H -1.342 2.594 2.049
SMILES: COC(=O)CC(=O)/C=C(/O)c1ccccc1

18
C6H8O4
O -1.810 0.755 -1.422
O 0.869 -0.364 1.848
H -2.034 -0.799 0.469
O 0.077 -2.037 0.576
H 1.158 3.222 -1.546
H -1.160 1.930 -2.450
H 2.142 -2.255 0.522
C 0.115 1.701 -0.468
H 1.147 -3.735 0.410
C -1.013 0.801 -0.481
H 1.351 -2.894 1.973
O -0.444 2.597 -2.592
C 0.013 -0.821 1.133
C 0.323 2.534 -1.519
H 0.793 1.711 0.370
C 1.264 -2.775 0.897
H -1.548 0.529 1.559
C -1.244 -0.099 0.722
SMILES: COC(=O)CC(=O)/C=C\O